Conformers, calculated (isolated molecules, atoms numbered as in the SMILES, hydrogens last, machine-learned potential, ±0.4 kJ/mol)

**CC(=O)NCC(=O)/N=C/C(F)F**

{"conformer": "1", "shape": "C1-C2-N4-C5 -175°; C2-N4-C5-C6 57°; N4-C5-C6-O7 41°; C5-C6-N8-C9 104°; N8-C9-C10-F11 118°", "relative_energy_kj_per_mol": 0.00}
{"conformer": "2", "shape": "C1-C2-N4-C5 179°; C2-N4-C5-C6 175°; N4-C5-C6-O7 4°; C5-C6-N8-C9 132°; N8-C9-C10-F11 120°", "relative_energy_kj_per_mol": 3.62}
{"conformer": "3", "shape": "C1-C2-N4-C5 -177°; C2-N4-C5-C6 168°; N4-C5-C6-O7 4°; C5-C6-N8-C9 126°; N8-C9-C10-F11 -125°", "relative_energy_kj_per_mol": 3.67}
{"conformer": "4", "shape": "C1-C2-N4-C5 176°; C2-N4-C5-C6 -169°; N4-C5-C6-O7 -5°; C5-C6-N8-C9 -129°; N8-C9-C10-F11 126°", "relative_energy_kj_per_mol": 3.79}
{"conformer": "5", "shape": "C1-C2-N4-C5 177°; C2-N4-C5-C6 -61°; N4-C5-C6-O7 162°; C5-C6-N8-C9 119°; N8-C9-C10-F11 -15°", "relative_energy_kj_per_mol": 10.51}

**CC(=O)NCC(=O)/N=C\C(F)F**

{"conformer": "1", "shape": "C1-C2-N4-C5 169°; C2-N4-C5-C6 -62°; N4-C5-C6-O7 -25°; C5-C6-N8-C9 -111°; N8-C9-C10-F11 130°", "relative_energy_kj_per_mol": 0.00}
{"conformer": "2", "shape": "C1-C2-N4-C5 178°; C2-N4-C5-C6 -59°; N4-C5-C6-O7 155°; C5-C6-N8-C9 125°; N8-C9-C10-F11 113°", "relative_energy_kj_per_mol": 2.85}
{"conformer": "3", "shape": "C1-C2-N4-C5 177°; C2-N4-C5-C6 -86°; N4-C5-C6-O7 -151°; C5-C6-N8-C9 87°; N8-C9-C10-F11 129°", "relative_energy_kj_per_mol": 7.21}
{"conformer": "4", "shape": "C1-C2-N4-C5 177°; C2-N4-C5-C6 -175°; N4-C5-C6-O7 3°; C5-C6-N8-C9 116°; N8-C9-C10-F11 -161°", "relative_energy_kj_per_mol": 8.24}

**CC(=O)NCC(=O)/N=C/C1CCC1**

{"conformer": "1", "shape": "C1-C2-N4-C5 -178°; C2-N4-C5-C6 -178°; N4-C5-C6-O7 -4°; C5-C6-N8-C9 -135°; N8-C9-C10-C11 4°", "relative_energy_kj_per_mol": 0.00}
{"conformer": "2", "shape": "C1-C2-N4-C5 -180°; C2-N4-C5-C6 172°; N4-C5-C6-O7 4°; C5-C6-N8-C9 135°; N8-C9-C10-C11 1°", "relative_energy_kj_per_mol": 0.36}
{"conformer": "3", "shape": "C1-C2-N4-C5 178°; C2-N4-C5-C6 178°; N4-C5-C6-O7 4°; C5-C6-N8-C9 138°; N8-C9-C10-C11 132°", "relative_energy_kj_per_mol": 0.65}
{"conformer": "4", "shape": "C1-C2-N4-C5 178°; C2-N4-C5-C6 178°; N4-C5-C6-O7 4°; C5-C6-N8-C9 134°; N8-C9-C10-C11 -5°", "relative_energy_kj_per_mol": 1.44}
{"conformer": "5", "shape": "C1-C2-N4-C5 172°; C2-N4-C5-C6 -66°; N4-C5-C6-O7 172°; C5-C6-N8-C9 120°; N8-C9-C10-C11 9°", "relative_energy_kj_per_mol": 2.67}

**CC(=O)NCC(=O)/N=C/O**

{"conformer": "1", "shape": "C1-C2-N4-C5 180°; C2-N4-C5-C6 -178°; N4-C5-C6-O7 0°; C5-C6-N8-C9 179°; N8-C9-O10-H18 0°", "relative_energy_kj_per_mol": 0.00}
{"conformer": "2", "shape": "C1-C2-N4-C5 -179°; C2-N4-C5-C6 179°; N4-C5-C6-O7 1°; C5-C6-N8-C9 178°; N8-C9-O10-H18 0°", "relative_energy_kj_per_mol": 1.08}
{"conformer": "3", "shape": "C1-C2-N4-C5 -168°; C2-N4-C5-C6 71°; N4-C5-C6-O7 15°; C5-C6-N8-C9 147°; N8-C9-O10-H18 -1°", "relative_energy_kj_per_mol": 2.85}
{"conformer": "4", "shape": "C1-C2-N4-C5 -177°; C2-N4-C5-C6 56°; N4-C5-C6-O7 -153°; C5-C6-N8-C9 -130°; N8-C9-O10-H18 2°", "relative_energy_kj_per_mol": 5.85}
{"conformer": "5", "shape": "C1-C2-N4-C5 -180°; C2-N4-C5-C6 180°; N4-C5-C6-O7 180°; C5-C6-N8-C9 -180°; N8-C9-O10-H18 0°", "relative_energy_kj_per_mol": 13.39}

**CC(=O)NCC(=O)/N=C/Oc1ccccc1**

{"conformer": "1", "shape": "C1-C2-N4-C5 -180°; C2-N4-C5-C6 173°; N4-C5-C6-O7 3°; C5-C6-N8-C9 146°; N8-C9-O10-C11 -4°", "relative_energy_kj_per_mol": 0.00}
{"conformer": "2", "shape": "C1-C2-N4-C5 179°; C2-N4-C5-C6 -179°; N4-C5-C6-O7 1°; C5-C6-N8-C9 180°; N8-C9-O10-C11 0°", "relative_energy_kj_per_mol": 2.12}
{"conformer": "3", "shape": "C1-C2-N4-C5 168°; C2-N4-C5-C6 -62°; N4-C5-C6-O7 169°; C5-C6-N8-C9 135°; N8-C9-O10-C11 1°", "relative_energy_kj_per_mol": 2.84}
{"conformer": "4", "shape": "C1-C2-N4-C5 -167°; C2-N4-C5-C6 71°; N4-C5-C6-O7 14°; C5-C6-N8-C9 140°; N8-C9-O10-C11 -2°", "relative_energy_kj_per_mol": 3.34}
{"conformer": "5", "shape": "C1-C2-N4-C5 -170°; C2-N4-C5-C6 106°; N4-C5-C6-O7 7°; C5-C6-N8-C9 142°; N8-C9-O10-C11 -3°", "relative_energy_kj_per_mol": 3.78}

**CC(=O)NCC(=O)/N=C/S(C)(=O)=O**

{"conformer": "1", "shape": "C1-C2-N4-C5 -175°; C2-N4-C5-C6 60°; N4-C5-C6-O7 -159°; C5-C6-N8-C9 -109°; N8-C9-S10-C11 21°", "relative_energy_kj_per_mol": 0.00}
{"conformer": "2", "shape": "C1-C2-N4-C5 -173°; C2-N4-C5-C6 56°; N4-C5-C6-O7 41°; C5-C6-N8-C9 97°; N8-C9-S10-C11 -10°", "relative_energy_kj_per_mol": 3.57}
{"conformer": "3", "shape": "C1-C2-N4-C5 179°; C2-N4-C5-C6 -174°; N4-C5-C6-O7 -4°; C5-C6-N8-C9 -132°; N8-C9-S10-C11 5°", "relative_energy_kj_per_mol": 8.60}
{"conformer": "4", "shape": "C1-C2-N4-C5 -180°; C2-N4-C5-C6 177°; N4-C5-C6-O7 -1°; C5-C6-N8-C9 -176°; N8-C9-S10-C11 -2°", "relative_energy_kj_per_mol": 11.77}